# Conformers (computed, isolated molecules, atoms numbered as in the SMILES, hydrogens last, ±0.1 kcal/mol)

## NS(=O)(=O)[C@H]1C[C@@](Cl)(C#COC(F)(F)F)C[C@]1(Cl)OCOC(F)F

conformer,shape,energy above the lowest (kcal/mol)
1,H25-N1-S2-O3 149°; N1-S2-C5-C6 -56°; C10-O11-C12-F13 60°; C16-C17-O19-C20 -178°; C17-O19-C20-O21 -163°,0.00
2,H25-N1-S2-O3 -14°; N1-S2-C5-C6 85°; C10-O11-C12-F13 -59°; C16-C17-O19-C20 -69°; C17-O19-C20-O21 -82°,0.39
3,H25-N1-S2-O3 147°; N1-S2-C5-C6 -45°; C10-O11-C12-F13 -180°; C16-C17-O19-C20 61°; C17-O19-C20-O21 -78°,0.63
4,H25-N1-S2-O3 18°; N1-S2-C5-C6 -45°; C10-O11-C12-F13 -62°; C16-C17-O19-C20 66°; C17-O19-C20-O21 -78°,0.77
5,H25-N1-S2-O3 -1°; N1-S2-C5-C6 68°; C10-O11-C12-F13 62°; C16-C17-O19-C20 -179°; C17-O19-C20-O21 -161°,1.05

## NS(=O)(=O)[C@H]1C[C@@](Cl)(C#COC(F)(F)F)C[C@@]1(Cl)OCOC(F)F

conformer,shape,energy above the lowest (kcal/mol)
1,H25-N1-S2-O3 168°; N1-S2-C5-C6 169°; C10-O11-C12-F13 -63°; C16-C17-O19-C20 -54°; C17-O19-C20-O21 145°; hydrogen bond N1-H···O19 2.21 Å,0.00
2,H25-N1-S2-O3 -24°; N1-S2-C5-C6 -177°; C10-O11-C12-F13 -61°; C16-C17-O19-C20 -55°; C17-O19-C20-O21 161°,0.59
3,H25-N1-S2-O3 -22°; N1-S2-C5-C6 -172°; C10-O11-C12-F13 -180°; C16-C17-O19-C20 -53°; C17-O19-C20-O21 93°,1.03
4,H25-N1-S2-O3 -130°; N1-S2-C5-C6 57°; C10-O11-C12-F13 60°; C16-C17-O19-C20 -174°; C17-O19-C20-O21 99°,1.50
5,H25-N1-S2-O3 -5°; N1-S2-C5-C6 74°; C10-O11-C12-F13 60°; C16-C17-O19-C20 -69°; C17-O19-C20-O21 -91°,1.79

## CC(=O)c1cc(C(=O)O)ccn1

conformer,shape,energy above the lowest (kcal/mol)
1,C1-C2-C4-C5 180°; C5-C6-C7-O8 -180°; C6-C7-O9-H17 180°,0.00
2,C1-C2-C4-C5 -180°; C5-C6-C7-O8 -1°; C6-C7-O9-H17 180°,0.42
3,C1-C2-C4-C5 0°; C5-C6-C7-O8 1°; C6-C7-O9-H17 180°,5.33
4,C1-C2-C4-C5 -179°; C5-C6-C7-O8 -168°; C6-C7-O9-H17 3°,5.50
5,C1-C2-C4-C5 0°; C5-C6-C7-O8 180°; C6-C7-O9-H17 -180°,5.53

## CC#CCC(=O)/N=C/SC

conformer,shape,energy above the lowest (kcal/mol)
1,C3-C4-C5-O6 128°; C4-C5-N7-C8 144°; N7-C8-S9-C10 -2°,0.00
2,C3-C4-C5-O6 -129°; C4-C5-N7-C8 -143°; N7-C8-S9-C10 1°,0.03
3,C3-C4-C5-O6 -130°; C4-C5-N7-C8 -144°; N7-C8-S9-C10 1°,0.03
4,C3-C4-C5-O6 1°; C4-C5-N7-C8 179°; N7-C8-S9-C10 0°,0.39
5,C3-C4-C5-O6 -111°; C4-C5-N7-C8 160°; N7-C8-S9-C10 -2°,0.83